## Conformers of CCC[C@H](CS)N(C)C, calculated (gas phase, atoms numbered as in the SMILES, hydrogens last, ±0.004 eV)

| conformer | shape | relative energy (eV) |
| --- | --- | --- |
| 1 | C1-C2-C3-C4 172°; C2-C3-C4-C5 -174°; C3-C4-C5-S6 171°; C4-C5-S6-H20 47°; C3-C4-N7-C8 -90° | 0.000 |
| 2 | C1-C2-C3-C4 58°; C2-C3-C4-C5 176°; C3-C4-C5-S6 72°; C4-C5-S6-H20 -73°; C3-C4-N7-C8 68° | 0.002 |
| 3 | C1-C2-C3-C4 176°; C2-C3-C4-C5 -179°; C3-C4-C5-S6 72°; C4-C5-S6-H20 -74°; C3-C4-N7-C8 69° | 0.005 |
| 4 | C1-C2-C3-C4 62°; C2-C3-C4-C5 -174°; C3-C4-C5-S6 173°; C4-C5-S6-H20 46°; C3-C4-N7-C8 43° | 0.016 |
| 5 | C1-C2-C3-C4 178°; C2-C3-C4-C5 39°; C3-C4-C5-S6 169°; C4-C5-S6-H20 43°; C3-C4-N7-C8 -74° | 0.048 |